Calculated electron affinities of radicals (isolated molecules, 298.15 K, from a machine-learned potential, ±2 kJ/mol)

radical              anion                 electron affinity (kJ/mol)
C#CC([O])(CC1CO1)OC  C#CC([O-])(CC1CO1)OC  298.1
[C]#CC(O)(CC1CO1)OC  [C-]#CC(O)(CC1CO1)OC  346.0